## Conformers, calculated (isolated molecules, atoms numbered as in the SMILES, hydrogens last, from a machine-learned potential, ±0.4 kJ/mol)

### CC(=O)O[C@@H](Cc1ccncc1)C(F)F

conformer: shape | relative energy (kJ/mol)
- 1: C1-C2-O4-C5 -177°; C2-O4-C5-C6 155°; O4-C5-C6-C7 -67°; C5-C6-C7-C8 -81°; O4-C5-C13-F14 -66° | 0.0
- 2: C1-C2-O4-C5 179°; C2-O4-C5-C6 82°; O4-C5-C6-C7 56°; C5-C6-C7-C8 91°; O4-C5-C13-F14 -175° | 1.6
- 3: C1-C2-O4-C5 -176°; C2-O4-C5-C6 111°; O4-C5-C6-C7 -61°; C5-C6-C7-C8 -83°; O4-C5-C13-F14 -177° | 3.1
- 4: C1-C2-O4-C5 177°; C2-O4-C5-C6 127°; O4-C5-C6-C7 180°; C5-C6-C7-C8 -100°; O4-C5-C13-F14 -63° | 6.5

### CC(=O)O[C@@H](Cc1ccncc1)C1CC1

- 1: C1-C2-O4-C5 179°; C2-O4-C5-C6 82°; O4-C5-C6-C7 -170°; C5-C6-C7-C8 74°; O4-C5-C13-C14 81° | 0.0
- 2: C1-C2-O4-C5 -176°; C2-O4-C5-C6 138°; O4-C5-C6-C7 -62°; C5-C6-C7-C8 99°; O4-C5-C13-C14 153° | 0.4
- 3: C1-C2-O4-C5 180°; C2-O4-C5-C6 81°; O4-C5-C6-C7 60°; C5-C6-C7-C8 91°; O4-C5-C13-C14 153° | 2.2
- 4: C1-C2-O4-C5 177°; C2-O4-C5-C6 139°; O4-C5-C6-C7 -176°; C5-C6-C7-C8 73°; O4-C5-C13-C14 80° | 2.4
- 5: C1-C2-O4-C5 -180°; C2-O4-C5-C6 82°; O4-C5-C6-C7 -172°; C5-C6-C7-C8 -102°; O4-C5-C13-C14 -37° | 3.2

### CC(=O)O[C@@H](Cl)CBr

- 1: C1-C2-O4-C5 -179°; C2-O4-C5-Cl6 89°; O4-C5-C7-Br8 68° | 0.0
- 2: C1-C2-O4-C5 -176°; C2-O4-C5-Cl6 151°; O4-C5-C7-Br8 175° | 10.9
- 3: C1-C2-O4-C5 -179°; C2-O4-C5-Cl6 -70°; O4-C5-C7-Br8 54° | 11.1
- 4: C1-C2-O4-C5 -180°; C2-O4-C5-Cl6 158°; O4-C5-C7-Br8 -54° | 11.5
- 5: C1-C2-O4-C5 175°; C2-O4-C5-Cl6 -69°; O4-C5-C7-Br8 158° | 16.5

### CC(=O)O[C@@H](Cl)CCN

- 1: C1-C2-O4-C5 -176°; C2-O4-C5-Cl6 130°; O4-C5-C7-C8 66°; C5-C7-C8-N9 62°; C7-C8-N9-H18 -81°; hydrogen bond N9-H···O3 2.28 Å | 0.0
- 2: C1-C2-O4-C5 -176°; C2-O4-C5-Cl6 83°; O4-C5-C7-C8 175°; C5-C7-C8-N9 -60°; C7-C8-N9-H18 167° | 0.2
- 3: C1-C2-O4-C5 -176°; C2-O4-C5-Cl6 84°; O4-C5-C7-C8 177°; C5-C7-C8-N9 -174°; C7-C8-N9-H18 -67° | 4.2
- 4: C1-C2-O4-C5 -178°; C2-O4-C5-Cl6 152°; O4-C5-C7-C8 176°; C5-C7-C8-N9 -57°; C7-C8-N9-H18 -66° | 4.9
- 5: C1-C2-O4-C5 175°; C2-O4-C5-Cl6 140°; O4-C5-C7-C8 66°; C5-C7-C8-N9 -75°; C7-C8-N9-H18 175° | 6.7

### CC(=O)O[C@@H](Cl)C[S@](C)=O

- 1: C1-C2-O4-C5 -179°; C2-O4-C5-Cl6 83°; O4-C5-C7-S8 64°; C5-C7-S8-C9 170° | 0.0
- 2: C1-C2-O4-C5 171°; C2-O4-C5-Cl6 128°; O4-C5-C7-S8 64°; C5-C7-S8-C9 59° | 1.2
- 3: C1-C2-O4-C5 171°; C2-O4-C5-Cl6 166°; O4-C5-C7-S8 -41°; C5-C7-S8-C9 -168° | 5.4
- 4: C1-C2-O4-C5 -179°; C2-O4-C5-Cl6 81°; O4-C5-C7-S8 146°; C5-C7-S8-C9 66° | 7.3
- 5: C1-C2-O4-C5 180°; C2-O4-C5-Cl6 -70°; O4-C5-C7-S8 52°; C5-C7-S8-C9 172° | 8.0

### CC(=O)O[C@@H](F)CC(C)(C)C

- 1: C1-C2-O4-C5 -177°; C2-O4-C5-F6 81°; O4-C5-C7-C8 172°; C5-C7-C8-C9 -178° | 0.0
- 2: C1-C2-O4-C5 -178°; C2-O4-C5-F6 85°; O4-C5-C7-C8 75°; C5-C7-C8-C9 -65° | 0.0
- 3: C1-C2-O4-C5 -177°; C2-O4-C5-F6 151°; O4-C5-C7-C8 172°; C5-C7-C8-C9 63° | 3.4
- 4: C1-C2-O4-C5 -176°; C2-O4-C5-F6 83°; O4-C5-C7-C8 -51°; C5-C7-C8-C9 -168° | 6.6
- 5: C1-C2-O4-C5 -176°; C2-O4-C5-F6 82°; O4-C5-C7-C8 -67°; C5-C7-C8-C9 54° | 7.2